## Calculated conformers (isolated molecules, atoms numbered as in the SMILES, hydrogens last, machine-learned potential, ±0.4 kJ/mol)

### C=CCOC(=O)CS(C)(=O)=O

conformer: shape | relative energy (kJ/mol)
1: C1-C2-C3-O4 -2°; C2-C3-O4-C5 90°; C3-O4-C5-O6 1°; O4-C5-C7-S8 110°; C5-C7-S8-C9 68° | 0.0
2: C1-C2-C3-O4 122°; C2-C3-O4-C5 -80°; C3-O4-C5-O6 -7°; O4-C5-C7-S8 -101°; C5-C7-S8-C9 -69° | 2.6
3: C1-C2-C3-O4 126°; C2-C3-O4-C5 177°; C3-O4-C5-O6 3°; O4-C5-C7-S8 108°; C5-C7-S8-C9 70° | 2.6
4: C1-C2-C3-O4 119°; C2-C3-O4-C5 82°; C3-O4-C5-O6 3°; O4-C5-C7-S8 111°; C5-C7-S8-C9 72° | 2.9
5: C1-C2-C3-O4 1°; C2-C3-O4-C5 179°; C3-O4-C5-O6 -2°; O4-C5-C7-S8 -108°; C5-C7-S8-C9 -69° | 4.0

### C=CCOC(=O)CSC

1: C1-C2-C3-O4 0°; C2-C3-O4-C5 88°; C3-O4-C5-O6 4°; O4-C5-C7-S8 87°; C5-C7-S8-C9 66° | 0.0
2: C1-C2-C3-O4 -117°; C2-C3-O4-C5 82°; C3-O4-C5-O6 7°; O4-C5-C7-S8 89°; C5-C7-S8-C9 68° | 2.1
3: C1-C2-C3-O4 -124°; C2-C3-O4-C5 -176°; C3-O4-C5-O6 -3°; O4-C5-C7-S8 -93°; C5-C7-S8-C9 -70° | 2.6
4: C1-C2-C3-O4 3°; C2-C3-O4-C5 -177°; C3-O4-C5-O6 -2°; O4-C5-C7-S8 -91°; C5-C7-S8-C9 -70° | 3.2

19
C=CCOC(=O)CSC conformer 1, 0.0 kJ/mol
C -0.34 -1.24 -1.87
C 0.75 -0.59 -2.28
C 1.18 0.76 -1.80
O 0.28 1.30 -0.81
C 0.55 0.95 0.46
O 1.50 0.30 0.81
C -0.52 1.45 1.39
S -1.88 0.26 1.49
C -1.02 -1.11 2.29
H -1.01 -0.82 -1.13
H -0.58 -2.21 -2.27
H 1.40 -1.03 -3.02
H 2.18 0.71 -1.38
H 1.17 1.48 -2.61
H -0.95 2.38 1.02
H -0.09 1.60 2.38
H -0.19 -1.46 1.68
H -0.66 -0.81 3.27
H -1.75 -1.91 2.39

19
C=CCOC(=O)CSC conformer 2, 2.1 kJ/mol
C -1.95 1.97 0.32
C -1.94 1.03 -0.62
C -2.12 -0.42 -0.32
O -0.94 -1.16 -0.68
C 0.05 -1.14 0.24
O -0.06 -0.67 1.34
C 1.31 -1.74 -0.31
S 2.30 -0.46 -1.12
C 2.75 0.52 0.32
H -2.08 1.70 1.37
H -1.82 3.01 0.08
H -1.78 1.29 -1.66
H -2.34 -0.58 0.73
H -2.91 -0.86 -0.93
H 1.09 -2.49 -1.07
H 1.88 -2.19 0.51
H 3.30 -0.07 1.04
H 3.38 1.33 -0.05
H 1.86 0.94 0.80

19
C=CCOC(=O)CSC conformer 3, 2.6 kJ/mol
C -1.11 -3.80 -0.61
C -0.87 -2.72 0.13
C -0.96 -1.33 -0.40
O 0.30 -0.69 -0.16
C 0.35 0.60 -0.51
O -0.56 1.19 -1.04
C 1.66 1.23 -0.12
S 1.53 2.01 1.50
C 0.46 3.40 1.09
H -1.36 -3.71 -1.66
H -1.06 -4.79 -0.19
H -0.60 -2.82 1.17
H -1.74 -0.76 0.10
H -1.17 -1.32 -1.47
H 1.94 1.98 -0.87
H 2.44 0.48 -0.04
H -0.49 3.05 0.68
H 0.28 3.94 2.02
H 0.95 4.06 0.38

19
C=CCOC(=O)CSC conformer 4, 3.2 kJ/mol
C -1.02 1.10 -3.05
C -1.64 1.57 -1.97
C -1.19 1.38 -0.56
O 0.04 0.65 -0.55
C 0.51 0.36 0.68
O -0.02 0.71 1.70
C 1.75 -0.49 0.61
S 1.30 -2.24 0.66
C 0.75 -2.36 2.37
H -0.11 0.52 -2.97
H -1.42 1.28 -4.04
H -2.55 2.15 -2.07
H -1.05 2.33 -0.06
H -1.94 0.82 0.01
H 2.39 -0.25 1.45
H 2.28 -0.33 -0.33
H 0.43 -3.39 2.51
H -0.09 -1.69 2.56
H 1.57 -2.14 3.05

### C=CCOC(=O)Cc1ccc(OC)cc1

1: C1-C2-C3-O4 119°; C2-C3-O4-C5 80°; C3-O4-C5-O6 3°; O4-C5-C7-C8 87°; C5-C7-C8-C9 85° | 0.0
2: C1-C2-C3-O4 -123°; C2-C3-O4-C5 -173°; C3-O4-C5-O6 -3°; O4-C5-C7-C8 -82°; C5-C7-C8-C9 97° | 1.0
3: C1-C2-C3-O4 127°; C2-C3-O4-C5 177°; C3-O4-C5-O6 -2°; O4-C5-C7-C8 -86°; C5-C7-C8-C9 95° | 1.1
4: C1-C2-C3-O4 -4°; C2-C3-O4-C5 176°; C3-O4-C5-O6 2°; O4-C5-C7-C8 77°; C5-C7-C8-C9 -101° | 1.2
5: C1-C2-C3-O4 -6°; C2-C3-O4-C5 164°; C3-O4-C5-O6 2°; O4-C5-C7-C8 54°; C5-C7-C8-C9 84° | 1.6